# Calculated torsional profiles of C#CCc1ccc[nH]1 (isolated molecules, the rest relaxed at each angle, atoms numbered as in the SMILES, hydrogens last, ±0.004 eV)

{"c2_c3_c4_c5_angle_degrees": -120, "relative_energy_ev": 0.025}
{"c2_c3_c4_c5_angle_degrees": -60, "relative_energy_ev": 0.102}
{"c2_c3_c4_c5_angle_degrees": 0, "relative_energy_ev": 0.060}
{"c2_c3_c4_c5_angle_degrees": 60, "relative_energy_ev": 0.102}
{"c2_c3_c4_c5_angle_degrees": 120, "relative_energy_ev": 0.025}
{"c2_c3_c4_c5_angle_degrees": 180, "relative_energy_ev": 0.002}